Computed proton affinities (gas phase, 298.15 K, ±0.02 eV)

CN(C)c1nccc(S)n1:

ion formed: atom; proton affinity (eV)
CN(C)c1nc(S)cc[nH+]1: N; 9.913
CN(C)c1nccc(S)[nH+]1: N; 9.696
C[NH+](C)c1nccc(S)n1: N; 9.484
CN(C)c1nccc([SH2+])n1: S; 8.142

CN(C)c1ncccn1:

CN(C)c1nccc[nH+]1: N; 9.816
C[NH+](C)c1ncccn1: N; 9.506

COC(=O)c1ccnc(F)n1:

COC(=O)c1ccnc(F)[nH+]1: N; 8.996
COC(=O)c1cc[nH+]c(F)n1: N; 8.791
COC(=[OH+])c1ccnc(F)n1: O; 8.617
C[OH+]C(=O)c1ccnc(F)n1: O; 7.880

COC(=O)c1ccnc(N(C)C)n1:

COC(=O)c1ccnc(N(C)C)[nH+]1: N; 9.995
COC(=O)c1cc[nH+]c(N(C)C)n1: N; 9.749
COC(=O)c1ccnc([NH+](C)C)n1: N; 9.445
COC(=[OH+])c1ccnc(N(C)C)n1: O; 9.219

COC(=O)c1ccnc(OC(C)=O)n1:

COC(=O)c1ccnc(OC(C)=O)[nH+]1: N; 9.567
COC(=O)c1cc[nH+]c(OC(C)=O)n1: N; 9.406
COC(=[OH+])c1ccnc(OC(C)=O)n1: O; 8.865

COC(=O)c1ccnc(OC)n1:

COC(=O)c1ccnc(OC)[nH+]1: N; 9.663
COC(=O)c1cc[nH+]c(OC)n1: N; 9.471
COC(=[OH+])c1ccnc(OC)n1: O; 8.995
COC(=O)c1ccnc([OH+]C)n1: O; 8.011

COC(=O)c1ccnc(S)n1:

COC(=O)c1ccnc(S)[nH+]1: N; 9.423
COC(=O)c1cc[nH+]c(S)n1: N; 9.207
COC(=[OH+])c1ccnc(S)n1: O; 8.851
COC(=O)c1ccnc([SH2+])n1: S; 7.914

COC(=O)c1ccncn1:

COC(=O)c1ccnc[nH+]1: N; 9.363
COC(=O)c1cc[nH+]cn1: N; 9.155
COC(=[OH+])c1ccncn1: O; 8.810

COC(=O)c1nccc(C(C)C)n1:

COC(=O)c1nccc(C(C)C)[nH+]1: N; 9.740
COC(=O)c1nc(C(C)C)cc[nH+]1: N; 9.722
COC(=[OH+])c1nccc(C(C)C)n1: O; 9.205

COC(=O)c1nccc(C2CC2)n1:

COC(=O)c1nc(C2CC2)cc[nH+]1: N; 9.823
COC(=O)c1nccc(C2CC2)[nH+]1: N; 9.722
COC(=[OH+])c1nccc(C2CC2)n1: O; 9.190

COC(=O)c1nccc(C=O)n1:

COC(=O)c1nc(C=O)cc[nH+]1: N; 9.253
COC(=O)c1nccc(C=O)[nH+]1: N; 9.249
COC(=[OH+])c1nccc(C=O)n1: O; 8.870
COC(=O)c1nccc(C=[OH+])n1: O; 8.229
C[OH+]C(=O)c1nccc(C=O)n1: O; 8.085

COC(=O)c1nccc(CC#N)n1:

COC(=O)c1nc(CC#N)cc[nH+]1: N; 9.323
COC(=O)c1nccc(CC#N)[nH+]1: N; 9.243
COC(=[OH+])c1nccc(CC#N)n1: O; 8.902
COC(=O)c1nccc(CC#[NH+])n1: N; 8.302
C[OH+]C(=O)c1nccc(CC#N)n1: O; 8.195